## Conformers of CC(=O)N[C@H](O)/C=C/C=O (computed, isolated molecules, atoms numbered as in the SMILES, hydrogens last, ±0.1 kcal/mol)

conformer	shape	energy above the lowest (kcal/mol)
1	C1-C2-N4-C5 173°; C2-N4-C5-O6 -62°; N4-C5-O6-H16 66°; N4-C5-C7-C8 122°; C7-C8-C9-O10 178°; hydrogen bond O6-H···O3 2.25 Å	0.00
2	C1-C2-N4-C5 172°; C2-N4-C5-O6 -61°; N4-C5-O6-H16 66°; N4-C5-C7-C8 123°; C7-C8-C9-O10 179°; hydrogen bond O6-H···O3 2.24 Å	0.11
3	C1-C2-N4-C5 173°; C2-N4-C5-O6 -63°; N4-C5-O6-H16 66°; N4-C5-C7-C8 -30°; C7-C8-C9-O10 180°; hydrogen bond O6-H···O3 2.27 Å	0.62
4	C1-C2-N4-C5 177°; C2-N4-C5-O6 -61°; N4-C5-O6-H16 64°; N4-C5-C7-C8 126°; C7-C8-C9-O10 1°; hydrogen bond O6-H···O3 2.18 Å	1.22
5	C1-C2-N4-C5 -172°; C2-N4-C5-O6 55°; N4-C5-O6-H16 -62°; N4-C5-C7-C8 143°; C7-C8-C9-O10 -179°; hydrogen bond O6-H···O3 2.13 Å	1.86